Enthalpies of homolysis, calculated (gas phase, 298.15 K, some bonds left out, ±0.6 kcal/mol):

**C#CCOc1cccc(C#N)c1**

| bond | radicals formed | enthalpy of homolysis (kcal/mol) |
| --- | --- | --- |
| C-C | [C]#C + [CH2]Oc1cccc(C#N)c1 | 120.3 |
| C-O | C#C[CH2] + N#Cc1cccc([O])c1 | 55.3 |
| C-O | C#CC[O] + N#Cc1c[c]ccc1 | 102.9 |
| C-C | C#CCOc1c[c]ccc1 + [C]#N | 133.7 |
| C-H | [C]#CCOc1cccc(C#N)c1 + [H] | 133.8 |
| C-H | C#C[CH]Oc1cccc(C#N)c1 + [H] | 87.3 |
| C-H | C#CCOc1[c]ccc(C#N)c1 + [H] | 113.4 |
| C-H | C#CCOc1c[c]cc(C#N)c1 + [H] | 113.4 |
| C-H | C#CCOc1cc[c]c(C#N)c1 + [H] | 115.5 |
| C-H | C#CCOc1[c]c(C#N)ccc1 + [H] | 114.5 |

**O=C(O)c1cncc(C(F)(F)F)c1**

| bond | radicals formed | enthalpy of homolysis (kcal/mol) |
| --- | --- | --- |
| C-O | O=[C]c1cncc(C(F)(F)F)c1 + [OH] | 110.4 |
| C-C | O=[C]O + FC(F)(F)c1c[c]cnc1 | 106.2 |
| C-C | O=C(O)c1c[c]cnc1 + F[C](F)F | 109.1 |
| C-F | O=C(O)c1cncc([C](F)F)c1 + [F] | 118.8 |
| O-H | [O]C(=O)c1cncc(C(F)(F)F)c1 + [H] | 111.2 |
| C-H | O=C(O)c1[c]ncc(C(F)(F)F)c1 + [H] | 108.9 |
| C-H | O=C(O)c1cn[c]c(C(F)(F)F)c1 + [H] | 108.3 |
| C-H | O=C(O)c1[c]c(C(F)(F)F)cnc1 + [H] | 114.9 |

**COP(=O)(OC)Oc1ccc(OC(C)=O)cc1**

| bond | radicals formed | enthalpy of homolysis (kcal/mol) |
| --- | --- | --- |
| C-O | [CH3] + COP([O])(=O)Oc1ccc(OC(C)=O)cc1 | 90.9 |
| O-P | C[O] + CO[P](=O)Oc1ccc(OC(C)=O)cc1 | 112.4 |
| O-P | CO[P](=O)OC + CC(=O)Oc1ccc([O])cc1 | 90.2 |
| C-O | COP([O])(=O)OC + CC(=O)Oc1cc[c]cc1 | 105.4 |
| C-O | COP(=O)(OC)Oc1cc[c]cc1 + CC([O])=O | 100.0 |
| C-O | COP(=O)(OC)Oc1ccc([O])cc1 + C[C]=O | 74.7 |
| C-C | COP(=O)(OC)Oc1ccc(O[C]=O)cc1 + [CH3] | 93.1 |
| C-H | [CH2]OP(=O)(OC)Oc1ccc(OC(C)=O)cc1 + [H] | 100.0 |
| C-H | COP(=O)(OC)Oc1[c]cc(OC(C)=O)cc1 + [H] | 115.1 |
| C-H | COP(=O)(OC)Oc1c[c]c(OC(C)=O)cc1 + [H] | 113.9 |
| C-H | [CH2]C(=O)Oc1ccc(OP(=O)(OC)OC)cc1 + [H] | 98.4 |

**Cc1cccc(C(=O)NCC2CC2)c1**

| bond | radicals formed | enthalpy of homolysis (kcal/mol) |
| --- | --- | --- |
| C-C | [CH3] + O=C(NCC1CC1)c1c[c]ccc1 | 103.4 |
| C-C | Cc1c[c]ccc1 + O=[C]NCC1CC1 | 100.9 |
| C-N | Cc1cccc([C]=O)c1 + [NH]CC1CC1 | 96.1 |
| C-N | Cc1cccc(C([NH])=O)c1 + [CH2]C1CC1 | 91.9 |
| C-C | [CH2]NC(=O)c1cccc(C)c1 + [CH]1CC1 | 92.1 |
| C-H | [CH2]c1cccc(C(=O)NCC2CC2)c1 + [H] | 89.8 |
| C-H | Cc1[c]ccc(C(=O)NCC2CC2)c1 + [H] | 112.6 |
| C-H | Cc1c[c]cc(C(=O)NCC2CC2)c1 + [H] | 112.6 |
| C-H | Cc1cc[c]c(C(=O)NCC2CC2)c1 + [H] | 110.9 |
| N-H | Cc1cccc(C(=O)[N]CC2CC2)c1 + [H] | 105.9 |
| C-H | Cc1cccc(C(=O)N[CH]C2CC2)c1 + [H] | 91.6 |
| C-H | Cc1cccc(C(=O)NC[C]2CC2)c1 + [H] | 106.5 |
| C-H | Cc1cccc(C(=O)NCC2[CH]C2)c1 + [H] | 108.6 |
| C-H | Cc1[c]c(C(=O)NCC2CC2)ccc1 + [H] | 111.2 |

**C=Cc1cccnc1OO**

| bond | radicals formed | enthalpy of homolysis (kcal/mol) |
| --- | --- | --- |
| C-C | [CH]=C + OOc1[c]cccn1 | 118.7 |
| C-O | C=Cc1[c]nccc1 + [O]O | 85.4 |
| O-O | C=Cc1cccnc1[O] + [OH] | 28.2 |
| C-H | [CH]=Cc1cccnc1OO + [H] | 111.9 |
| C-H | C=[C]c1cccnc1OO + [H] | 102.9 |
| C-H | C=Cc1[c]ccnc1OO + [H] | 112.8 |
| C-H | C=Cc1c[c]cnc1OO + [H] | 115.2 |
| C-H | C=Cc1cc[c]nc1OO + [H] | 110.3 |
| O-H | C=Cc1cccnc1O[O] + [H] | 94.4 |

**CC(C)(C)c1ncon1**

| bond | radicals formed | enthalpy of homolysis (kcal/mol) |
| --- | --- | --- |
| C-C | [CH3] + C[C](C)c1ncon1 | 76.4 |
| C-C | C[C](C)C + [c]1ncon1 | 108.9 |
| C-H | [CH2]C(C)(C)c1ncon1 + [H] | 101.4 |
| C-H | CC(C)(C)c1n[c]on1 + [H] | 116.7 |

**COC(=O)C1CCCS1**

| bond | radicals formed | enthalpy of homolysis (kcal/mol) |
| --- | --- | --- |
| C-O | C[O] + O=[C]C1CCCS1 | 100.7 |
| C-C | CO[C]=O + [CH]1CCCS1 | 84.7 |
| C-H | [CH2]OC(=O)C1CCCS1 + [H] | 99.5 |
| C-H | COC(=O)[C]1CCCS1 + [H] | 82.8 |
| C-H | COC(=O)C1[CH]CCS1 + [H] | 100.6 |
| C-H | COC(=O)C1C[CH]CS1 + [H] | 98.8 |
| C-H | COC(=O)C1CC[CH]S1 + [H] | 93.2 |

**OCCNc1cccc(-c2ccccc2)c1**

| bond | radicals formed | enthalpy of homolysis (kcal/mol) |
| --- | --- | --- |
| C-O | [OH] + [CH2]CNc1cccc(-c2ccccc2)c1 | 95.6 |
| C-C | [CH2]O + [CH2]Nc1cccc(-c2ccccc2)c1 | 78.9 |
| C-N | [CH2]CO + [NH]c1cccc(-c2ccccc2)c1 | 74.7 |
| C-N | [NH]CCO + [c]1cccc(-c2ccccc2)c1 | 99.9 |
| C-C | OCCNc1c[c]ccc1 + [c]1ccccc1 | 117.8 |
| O-H | [O]CCNc1cccc(-c2ccccc2)c1 + [H] | 105.6 |
| C-H | O[CH]CNc1cccc(-c2ccccc2)c1 + [H] | 93.6 |
| C-H | OC[CH]Nc1cccc(-c2ccccc2)c1 + [H] | 89.8 |
| N-H | OCC[N]c1cccc(-c2ccccc2)c1 + [H] | 87.2 |
| C-H | OCCNc1[c]ccc(-c2ccccc2)c1 + [H] | 112.8 |
| C-H | OCCNc1c[c]cc(-c2ccccc2)c1 + [H] | 112.5 |
| C-H | OCCNc1cc[c]c(-c2ccccc2)c1 + [H] | 113.6 |
| C-H | OCCNc1cccc(-c2[c]cccc2)c1 + [H] | 112.3 |
| C-H | OCCNc1cccc(-c2c[c]ccc2)c1 + [H] | 112.5 |
| C-H | OCCNc1cccc(-c2cc[c]cc2)c1 + [H] | 112.9 |
| C-H | OCCNc1[c]c(-c2ccccc2)ccc1 + [H] | 111.9 |